# Effects of one substituent, computed (gas phase, 298.15 K, machine-learned potential, ±0.5 kcal/mol)

## Bond dissociation enthalpy

substituent,molecule,product,bond dissociation enthalpy (kcal/mol)
tert-butyl,CP(C)CC(=O)SCC(C)(C)C,CP(C)CC(=O)[S] + [CH2]C(C)(C)C,74.3
carboxymethyl,CP(C)CC(=O)SCCC(=O)O,CP(C)CC(=O)[S] + [CH2]CC(=O)O,72.9
H,CSC(=O)CP(C)C,[CH3] + CP(C)CC(=O)[S],72.7
4-chlorophenyl,CP(C)CC(=O)SCc1ccc(Cl)cc1,CP(C)CC(=O)[S] + [CH2]c1ccc(Cl)cc1,62.0
fluoromethyl,CP(C)CC(=O)SCCF,CP(C)CC(=O)[S] + [CH2]CF,73.3
dimethylphosphino,CP(C)CSC(=O)CP(C)C,[CH2]P(C)C + CP(C)CC(=O)[S],68.1

substituent,molecule,product,bond dissociation enthalpy (kcal/mol)
chloro,CN(C)c1cnccc1Cl,CN(C)c1cnc[c]c1Cl + [H],114.0
dimethylamino,CN(C)c1ccncc1N(C)C,CN(C)c1[c]cncc1N(C)C + [H],111.6
hydroxy,CN(C)c1cnccc1O,CN(C)c1cnc[c]c1O + [H],114.8
acetoxy,CC(=O)Oc1ccncc1N(C)C,CC(=O)Oc1[c]cncc1N(C)C + [H],114.5
methylthio,CSc1ccncc1N(C)C,CSc1[c]cncc1N(C)C + [H],111.8
mercapto,CN(C)c1cnccc1S,CN(C)c1cnc[c]c1S + [H],113.1
carbamoyl,CN(C)c1cnccc1C(N)=O,CN(C)c1cnc[c]c1C(N)=O + [H],115.1
isopropyl,CC(C)c1ccncc1N(C)C,CC(C)c1[c]cncc1N(C)C + [H],111.7
carboxy,CN(C)c1cnccc1C(=O)O,CN(C)c1cnc[c]c1C(=O)O + [H],115.6
amino,CN(C)c1cnccc1N,CN(C)c1cnc[c]c1N + [H],113.1
ethynyl,C#Cc1ccncc1N(C)C,C#Cc1[c]cncc1N(C)C + [H],113.7
methylsulfonyl,CN(C)c1cnccc1S(C)(=O)=O,CN(C)c1cnc[c]c1S(C)(=O)=O + [H],114.9
bromo,CN(C)c1cnccc1Br,CN(C)c1cnc[c]c1Br + [H],113.5
methoxycarbonyl,COC(=O)c1ccncc1N(C)C,COC(=O)c1[c]cncc1N(C)C + [H],112.7
methyl,Cc1ccncc1N(C)C,Cc1[c]cncc1N(C)C + [H],112.3
benzyl,CN(C)c1cnccc1Cc1ccccc1,CN(C)c1cnc[c]c1Cc1ccccc1 + [H],112.5
formyl,CN(C)c1cnccc1C=O,CN(C)c1cnc[c]c1C=O + [H],113.7
ethyl,CCc1ccncc1N(C)C,CCc1[c]cncc1N(C)C + [H],111.7
methoxy,COc1ccncc1N(C)C,COc1[c]cncc1N(C)C + [H],112.2
acetamido,CC(=O)Nc1ccncc1N(C)C,CC(=O)Nc1[c]cncc1N(C)C + [H],113.9
tert-butyl,CN(C)c1cnccc1C(C)(C)C,CN(C)c1cnc[c]c1C(C)(C)C + [H],110.7
phenyl,CN(C)c1cnccc1-c1ccccc1,CN(C)c1cnc[c]c1-c1ccccc1 + [H],112.6
vinyl,C=Cc1ccncc1N(C)C,C=Cc1[c]cncc1N(C)C + [H],112.4
cyclopropyl,CN(C)c1cnccc1C1CC1,CN(C)c1cnc[c]c1C1CC1 + [H],111.6
nitro,CN(C)c1cnccc1[N+](=O)[O-],CN(C)c1cnc[c]c1[N+](=O)[O-] + [H],114.8
fluoro,CN(C)c1cnccc1F,CN(C)c1cnc[c]c1F + [H],112.8
trifluoromethyl,CN(C)c1cnccc1C(F)(F)F,CN(C)c1cnc[c]c1C(F)(F)F + [H],113.9
H,3-dimethylaminopyridine (CN(C)c1cccnc1),CN(C)c1c[c]cnc1 + [H],112.4
hydroxymethyl,CN(C)c1cnccc1CO,CN(C)c1cnc[c]c1CO + [H],112.7
cyano,CN(C)c1cnccc1C#N,CN(C)c1cnc[c]c1C#N + [H],114.1
aminomethyl,CN(C)c1cnccc1CN,CN(C)c1cnc[c]c1CN + [H],112.3
acetyl,CC(=O)c1ccncc1N(C)C,CC(=O)c1[c]cncc1N(C)C + [H],113.7

## Loss of hydrogen from the alcohol

substituent,molecule,product,reaction enthalpy (kcal/mol)
H,NCCC(=O)CCO,NCCC(=O)CC=O + [H][H],20.7
4-cyanophenyl,N#Cc1ccc(C(O)CC(=O)CCN)cc1,N#Cc1ccc(C(=O)CC(=O)CCN)cc1 + [H][H],17.1
cyclobutyl,NCCC(=O)CC(O)C1CCC1,NCCC(=O)CC(=O)C1CCC1 + [H][H],17.6
benzyl,NCCC(=O)CC(O)Cc1ccccc1,NCCC(=O)CC(=O)Cc1ccccc1 + [H][H],18.0
methylthio,CSC(O)CC(=O)CCN,CSC(=O)CC(=O)CCN + [H][H],10.1
trifluoromethoxy,NCCC(=O)CC(O)OC(F)(F)F,NCCC(=O)CC(=O)OC(F)(F)F + [H][H],12.2